**Conformers, calculated (isolated molecules, atoms numbered as in the SMILES, hydrogens last, ±0.004 eV)**

NC(=O)Cn1ncnn1

| conformer | shape | relative energy (eV) |
| --- | --- | --- |
| 1 | H10-N1-C2-O3 -5°; N1-C2-C4-N5 24°; C2-C4-N5-N6 -66°; hydrogen bond N1-H···N6 2.19 Å | 0.000 |
| 2 | H10-N1-C2-O3 169°; N1-C2-C4-N5 -25°; C2-C4-N5-N6 -106°; hydrogen bond N1-H···N9 2.24 Å | 0.003 |
| 3 | H10-N1-C2-O3 173°; N1-C2-C4-N5 167°; C2-C4-N5-N6 -77° | 0.116 |

NC(=O)N(C(=O)[C@@H]1CC[C@H](O)CC1)[C@H]1C[C@H]1C(=O)O

| conformer | shape | relative energy (eV) |
| --- | --- | --- |
| 1 | H20-N1-C2-O3 3°; N1-C2-N4-C5 -7°; C2-N4-C5-O6 14°; N4-C5-C7-C8 -123°; C9-C10-O11-H28 57°; C5 on C7 equatorial; O11 on C10 axial; hydrogen bond N1-H···O6 1.83 Å | 0.000 |
| 2 | H20-N1-C2-O3 10°; N1-C2-N4-C5 21°; C2-N4-C5-O6 -16°; N4-C5-C7-C8 -94°; C9-C10-O11-H28 -70°; C5 on C7 equatorial; O11 on C10 axial; hydrogen bond N1-H···O6 1.83 Å | 0.051 |
| 3 | H20-N1-C2-O3 -160°; N1-C2-N4-C5 72°; C2-N4-C5-O6 -179°; N4-C5-C7-C8 -108°; C9-C10-O11-H28 -176°; C5 on C7 equatorial; O11 on C10 axial; hydrogen bond N1-H···O18 2.04 Å | 0.084 |
| 4 | H20-N1-C2-O3 -179°; N1-C2-N4-C5 105°; C2-N4-C5-O6 172°; N4-C5-C7-C8 -138°; C9-C10-O11-H28 -63°; C5 on C7 equatorial; O11 on C10 axial; hydrogen bond N1-H···O18 1.97 Å | 0.096 |
| 5 | H20-N1-C2-O3 -158°; N1-C2-N4-C5 68°; C2-N4-C5-O6 -173°; N4-C5-C7-C8 34°; C9-C10-O11-H28 179°; C5 on C7 equatorial; O11 on C10 axial; hydrogen bond N1-H···O18 2.04 Å | 0.243 |

NC(=O)N(C(=O)[C@@H]1CC[C@@H](O)CC1)[C@H]1C[C@H]1C(=O)O

| conformer | shape | relative energy (eV) |
| --- | --- | --- |
| 1 | H20-N1-C2-O3 9°; N1-C2-N4-C5 20°; C2-N4-C5-O6 -13°; N4-C5-C7-C8 -96°; C9-C10-O11-H28 65°; C5 on C7 equatorial; O11 on C10 equatorial; hydrogen bond N1-H···O6 1.83 Å | 0.000 |
| 2 | H20-N1-C2-O3 174°; N1-C2-N4-C5 -7°; C2-N4-C5-O6 15°; N4-C5-C7-C8 -122°; C9-C10-O11-H28 -174°; hydrogen bond N1-H···O6 1.83 Å | 0.182 |
| 3 | H20-N1-C2-O3 8°; N1-C2-N4-C5 19°; C2-N4-C5-O6 -14°; N4-C5-C7-C8 -97°; C9-C10-O11-H28 -175°; hydrogen bond N1-H···O6 1.82 Å | 0.219 |
| 4 | H20-N1-C2-O3 166°; N1-C2-N4-C5 -147°; C2-N4-C5-O6 166°; N4-C5-C7-C8 -80°; C9-C10-O11-H28 179°; C5 on C7 equatorial; O11 on C10 equatorial; hydrogen bond O19-H···O6 1.98 Å | 0.223 |
| 5 | H20-N1-C2-O3 167°; N1-C2-N4-C5 25°; C2-N4-C5-O6 -13°; N4-C5-C7-C8 -88°; C9-C10-O11-H28 -170°; hydrogen bond N1-H···O6 1.84 Å; hydrogen bond O19-H···O11 2.01 Å | 0.305 |

NC(=O)N(C(=O)N(/C=N/O)c1ncon1)c1nnc[nH]1

| conformer | shape | relative energy (eV) |
| --- | --- | --- |
| 1 | H21-N1-C2-O3 -7°; N1-C2-N4-C5 162°; C2-N4-C5-O6 148°; N4-C5-N7-C8 -30°; C5-N7-C8-N9 -37°; hydrogen bond N1-H···N17 1.86 Å; hydrogen bond N20-H···O6 1.97 Å | 0.000 |
| 2 | H21-N1-C2-O3 0°; N1-C2-N4-C5 15°; C2-N4-C5-O6 -32°; N4-C5-N7-C8 -34°; C5-N7-C8-N9 -37°; hydrogen bond N1-H···O6 1.89 Å; hydrogen bond N20-H···O3 2.03 Å | 0.009 |
| 3 | H21-N1-C2-O3 177°; N1-C2-N4-C5 -165°; C2-N4-C5-O6 -144°; N4-C5-N7-C8 25°; C5-N7-C8-N9 44°; hydrogen bond N1-H···N17 1.87 Å; hydrogen bond N20-H···O6 1.97 Å | 0.038 |
| 4 | H21-N1-C2-O3 165°; N1-C2-N4-C5 -11°; C2-N4-C5-O6 41°; N4-C5-N7-C8 -166°; C5-N7-C8-N9 -158°; hydrogen bond N1-H···O6 1.96 Å; hydrogen bond N20-H···O3 2.09 Å | 0.048 |

NC(=O)N(C(=O)N(/C=N\O)c1ncon1)c1nnc[nH]1

| conformer | shape | relative energy (eV) |
| --- | --- | --- |
| 1 | H21-N1-C2-O3 -178°; N1-C2-N4-C5 165°; C2-N4-C5-O6 143°; N4-C5-N7-C8 -29°; C5-N7-C8-N9 -45°; hydrogen bond N1-H···N17 1.87 Å; hydrogen bond N20-H···O6 1.99 Å | 0.000 |
| 2 | H21-N1-C2-O3 4°; N1-C2-N4-C5 -7°; C2-N4-C5-O6 39°; N4-C5-N7-C8 -163°; C5-N7-C8-N9 -139°; hydrogen bond N1-H···O6 1.93 Å; hydrogen bond N20-H···O3 2.04 Å | 0.008 |
| 3 | H21-N1-C2-O3 -179°; N1-C2-N4-C5 167°; C2-N4-C5-O6 139°; N4-C5-N7-C8 -25°; C5-N7-C8-N9 -49°; hydrogen bond N1-H···N17 1.88 Å; hydrogen bond N20-H···O6 2.00 Å | 0.033 |
| 4 | H21-N1-C2-O3 7°; N1-C2-N4-C5 -171°; C2-N4-C5-O6 -135°; N4-C5-N7-C8 -166°; C5-N7-C8-N9 -133°; hydrogen bond N1-H···N17 1.88 Å; hydrogen bond N20-H···O6 1.99 Å | 0.035 |

NC(=O)N(C(=O)N[C@]12CCCC[C@]1(F)CCNC2)C1CCCCC1

| conformer | shape | relative energy (eV) |
| --- | --- | --- |
| 1 | H25-N1-C2-O3 -151°; N1-C2-N4-C5 5°; C2-N4-C5-O6 -142°; N4-C5-N7-C8 -161°; C5-N7-C8-C9 -71°; N7 on C8 axial; C18 on C8 equatorial; F14 on C13 axial; C15 on C13 equatorial; N7 on C8 axial; C9 on C8 equatorial; C12 on C13 equatorial; F14 on C13 axial; N4 on C19 equatorial; hydrogen bond N1-H···N17 2.08 Å | 0.000 |
| 2 | H25-N1-C2-O3 17°; N1-C2-N4-C5 7°; C2-N4-C5-O6 137°; N4-C5-N7-C8 -169°; C5-N7-C8-C9 -63°; N7 on C8 axial; C18 on C8 equatorial; F14 on C13 axial; C15 on C13 equatorial; N7 on C8 axial; C9 on C8 equatorial; C12 on C13 equatorial; F14 on C13 axial; N4 on C19 equatorial | 0.183 |